Bond dissociation enthalpies (calculated, isolated molecules, 298.15 K, machine-learned potential, ±0.5 kcal/mol)

C#CC1CCN(O)C(=O)C1:

bond	radicals formed	bond dissociation enthalpy (kcal/mol)
C-C	[C]#C + O=C1C[CH]CCN1O	123.5
N-O	C#CC1CC[N]C(=O)C1 + [OH]	72.1
C-H	[C]#CC1CCN(O)C(=O)C1 + [H]	133.5
C-H	C#C[C]1CCN(O)C(=O)C1 + [H]	87.5
C-H	C#CC1[CH]CN(O)C(=O)C1 + [H]	101.1
C-H	C#CC1C[CH]N(O)C(=O)C1 + [H]	91.5
O-H	C#CC1CCN([O])C(=O)C1 + [H]	83.9
C-H	C#CC1[CH]C(=O)N(O)CC1 + [H]	95.6

COC(=O)NC(=S)NOC(F)(F)F:

bond	radicals formed	bond dissociation enthalpy (kcal/mol)
C-O	[CH3] + [O]C(=O)NC(=S)NOC(F)(F)F	77.4
C-O	C[O] + O=[C]NC(=S)NOC(F)(F)F	103.0
C-N	CO[C]=O + [NH]C(=S)NOC(F)(F)F	92.2
C-N	COC([NH])=O + FC(F)(F)ON[C]=S	94.9
C-N	COC(=O)N[C]=S + [NH]OC(F)(F)F	77.1
N-O	COC(=O)NC([NH])=S + [O]C(F)(F)F	52.3
C-O	COC(=O)NC(=S)N[O] + F[C](F)F	71.3
C-F	COC(=O)NC(=S)NO[C](F)F + [F]	128.1
C-H	[CH2]OC(=O)NC(=S)NOC(F)(F)F + [H]	100.5
N-H	COC(=O)[N]C(=S)NOC(F)(F)F + [H]	96.5
N-H	COC(=O)NC(=S)[N]OC(F)(F)F + [H]	87.4